## Tautomers, calculated (isolated molecules, 298.15 K, ±1.7 kJ/mol)

| tautomer A | tautomer B | ΔH (A to B) (kJ/mol) | ΔG (A to B) (kJ/mol) |
| --- | --- | --- | --- |
| CC(=O)N1CCC1 | C=C(O)N1CCC1 | 94.4 | 99.2 |
| CC(=O)NC1(C)CCC1 | CC(O)=NC1(C)CCC1 | 53.5 | 55.2 |
| CC(=O)NC1(C)CCC1 | C=C(O)NC1(C)CCC1 | 104.9 | 107.1 |
| CC(=O)NC1CCCS1 | C=C(O)NC1CCCS1 | 102.5 | 106.3 |
| CC(=O)NC1CCCS1 | CC(O)=NC1CCCS1 | 51.5 | 53.5 |
| CC(=O)NC1CCOO1 | CC(O)=NC1CCOO1 | 41.5 | 47.1 |
| CC(=O)NC1CCOO1 | C=C(O)NC1CCOO1 | 105.1 | 113.0 |
| CC(=O)NC1CCSC1 | C=C(O)NC1CCSC1 | 103.8 | 107.3 |
| CC(=O)NC1CCSC1 | CC(O)=NC1CCSC1 | 57.3 | 57.5 |
| CC(=O)NC1CNC1 | C=C(O)NC1CNC1 | 99.6 | 103.8 |
| CC(=O)NC1CNC1 | CC(O)=NC1CNC1 | 50.4 | 51.5 |
| CC(=O)NC1CNCS1 | C=C(O)NC1CNCS1 | 101.1 | 104.8 |
| CC(=O)NC1CNCS1 | CC(O)=NC1CNCS1 | 50.1 | 52.0 |
| CC(=O)NC1CSC1 | C=C(O)NC1CSC1 | 96.9 | 98.7 |
| CC(=O)NC1CSC1 | CC(O)=NC1CSC1 | 49.2 | 48.7 |